Computed electron affinities of radicals (gas phase, 298.15 K, ±1.9 kJ/mol)

radical: anion; electron affinity (kJ/mol)
[C]#CCCN=CC=C: [C-]#CCCN=CC=C; 292.7